Calculated heats of reaction (gas phase, 298.15 K, ±3 kJ/mol)

| reaction | type | ΔH (kJ/mol) |
| --- | --- | --- |
| CC(=O)NC1CCC(C(=O)O)CC1 + chlorine (ClCl) -> CC(=O)NC1CCC(C(=O)O)C(Cl)C1 + hydrogen chloride (Cl) | chlorination of a saturated carbon | -126 |
| CC(=O)NC1CCC(C(=O)O)CC1 -> acetamidocyclohexane (CC(=O)NC1CCCCC1) + carbon dioxide (O=C=O) | loss of carbon dioxide | -23 |
| CC(=O)NC1CCC(C(=O)O)CC1 + methane (C) -> CC(=O)NC1CCC(C)CC1 + formic acid (O=CO) | exchange of groups with methane | 37 |
| CC(=O)NC1CCC(C(=O)O)CC1 + methylamine (CN) -> CNC(=O)C1CCC(NC(C)=O)CC1 + water (O) | condensation of the acid with methylamine | -26 |
| CC(=O)NC1CCC(C(=O)O)CC1 + chlorine (ClCl) -> O=C(CCl)NC1CCC(C(=O)O)CC1 + hydrogen chloride (Cl) | chlorination of a saturated carbon | -114 |
| CC(=O)NC1CCC(C(=O)O)CC1 + methanol (CO) -> COC(=O)C1CCC(NC(C)=O)CC1 + water (O) | esterification with methanol | -21 |
| CC(=O)NC1CCC(C(=O)O)CC1 + water (O) -> acetic acid (CC(=O)O) + NC1CCC(C(=O)O)CC1 | hydrolysis of the C(=O)-N bond | 23 |